Computed isomers (gas phase, 298.15 K, machine-learned potential, ±0.01 eV)

C12H17F2N5O4S

isomer: relative enthalpy (eV)
CO/C=C(/c1nnsn1)[C@@](C)(C(F)F)N1[C@@H](C(C)=O)OC[C@H]1NO: 0.000
CO/C=C(/c1nnsn1)[C@@](C)(C(F)F)N1[C@@H](NO)CO[C@H]1C(C)=O: 0.049
CO/C=C(/c1nnsn1)[C@@](C)(C(F)F)N1[C@@H](NO)CO[C@@H]1C(C)=O: 0.113
CO/C=C(/c1nnsn1)[C@@](C)(C(F)F)N1[C@H](NO)CO[C@H]1C(C)=O: 0.164

C5H10N2O2

COC/N=C/CC(N)=O: 0.000
COC/N=C\CC(N)=O: 0.154

C11H11Cl

C=C/C=C/Cc1ccc(Cl)cc1: 0.000
C=C/C=C\Cc1ccc(Cl)cc1: 0.055